**Computed bonds broken and formed (gas phase, 298.15 K, bond dissociation enthalpies in kJ/mol, from a machine-learned potential, ±2 kJ/mol)**

CSC1CCC=C1Oc1ccccc1 + [H][H] -> CS + C1=C(Oc2ccccc2)CCC1: ΔH -35 kJ/mol
  broken: S-C in CSC1CCC=C1Oc1ccccc1 251, H-H in [H][H] 435
  formed: S-H in CS 360, C-H in C1=C(Oc2ccccc2)CCC1 361